Reaction thermochemistry (computed, isolated molecules, 298.15 K, ±0.9 kcal/mol)

reaction                                                                                                     type                                             heat of reaction (kcal/mol)  ΔG (kcal/mol)
CP(C)c1ccc(-c2cccs2)cc1 + nitric acid (O[N+](=O)[O-]) -> CP(C)c1ccc(-c2cccs2)cc1[N+](=O)[O-] + water (O)     nitration of the aromatic ring with nitric acid  -28.4                        -26.0
CP(C)c1ccc(C#N)cc1 + chlorine (ClCl) -> CP(C)c1ccc(C#N)cc1Cl + hydrogen chloride (Cl)                        chlorination of the aromatic ring                -28.6                        -27.8
CS(=O)(=O)c1ccc(-c2ccncc2)cc1 + chlorine (ClCl) -> O=S(=O)(CCl)c1ccc(-c2ccncc2)cc1 + hydrogen chloride (Cl)  chlorination of a saturated carbon               -23.1                        -22.3